Calculated bond lengths and angles (gas phase, atoms numbered as in the SMILES, hydrogens last)

COC(=O)[C@H]1NNC[C@H]1N(CN)[C@@]1(C#N)CCCC[C@@H]1S(N)(=O)=O:

{"bond": "C1-O2", "length_angstrom": 1.434}
{"bond": "O2-C3", "length_angstrom": 1.345}
{"bond": "C3=O4", "length_angstrom": 1.204}
{"bond": "C3-C5", "length_angstrom": 1.512}
{"bond": "C5-N6", "length_angstrom": 1.473}
{"bond": "N6-N7", "length_angstrom": 1.444}
{"bond": "N7-C8", "length_angstrom": 1.457}
{"bond": "C8-C9", "length_angstrom": 1.536}
{"bond": "C9-N10", "length_angstrom": 1.466}
{"bond": "N10-C11", "length_angstrom": 1.452}
{"bond": "C11-N12", "length_angstrom": 1.460}
{"bond": "N10-C13", "length_angstrom": 1.473}
{"bond": "C13-C14", "length_angstrom": 1.490}
{"bond": "C14#N15", "length_angstrom": 1.157}
{"bond": "C13-C16", "length_angstrom": 1.544}
{"bond": "C16-C17", "length_angstrom": 1.524}
{"bond": "C17-C18", "length_angstrom": 1.521}
{"bond": "C18-C19", "length_angstrom": 1.522}
{"bond": "C19-C20", "length_angstrom": 1.531}
{"bond": "C20-S21", "length_angstrom": 1.800}
{"bond": "S21-N22", "length_angstrom": 1.644}
{"bond": "S21=O23", "length_angstrom": 1.431}
{"bond": "S21=O24", "length_angstrom": 1.427}
{"bond": "C9-C5", "length_angstrom": 1.561}
{"bond": "C20-C13", "length_angstrom": 1.562}
{"bond": "C1-H25", "length_angstrom": 1.086}
{"bond": "C1-H26", "length_angstrom": 1.087}
{"bond": "C1-H27", "length_angstrom": 1.084}
{"bond": "C5-H28", "length_angstrom": 1.090}
{"bond": "N6-H29", "length_angstrom": 1.011}
{"bond": "N7-H30", "length_angstrom": 1.013}
{"bond": "C8-H31", "length_angstrom": 1.088}
{"bond": "C8-H32", "length_angstrom": 1.085}
{"bond": "C9-H33", "length_angstrom": 1.092}
{"bond": "C11-H34", "length_angstrom": 1.089}
{"bond": "C11-H35", "length_angstrom": 1.090}
{"bond": "N12-H36", "length_angstrom": 1.011}
{"bond": "N12-H37", "length_angstrom": 1.012}
{"bond": "C16-H38", "length_angstrom": 1.090}
{"bond": "C16-H39", "length_angstrom": 1.090}
{"bond": "C17-H40", "length_angstrom": 1.091}
{"bond": "C17-H41", "length_angstrom": 1.092}
{"bond": "C18-H42", "length_angstrom": 1.091}
{"bond": "C18-H43", "length_angstrom": 1.090}
{"bond": "C19-H44", "length_angstrom": 1.090}
{"bond": "C19-H45", "length_angstrom": 1.088}
{"bond": "C20-H46", "length_angstrom": 1.090}
{"bond": "N22-H47", "length_angstrom": 1.010}
{"bond": "N22-H48", "length_angstrom": 1.009}

{"angle": "C1-O2-C3", "value_degrees": 114.4}
{"angle": "O2-C3-O4", "value_degrees": 123.1}
{"angle": "O2-C3-C5", "value_degrees": 112.3}
{"angle": "O4-C3-C5", "value_degrees": 124.6}
{"angle": "C3-C5-N6", "value_degrees": 114.1}
{"angle": "C3-C5-C9", "value_degrees": 111.6}
{"angle": "N6-C5-C9", "value_degrees": 105.0}
{"angle": "C5-N6-N7", "value_degrees": 108.8}
{"angle": "N6-N7-C8", "value_degrees": 106.4}
{"angle": "N7-C8-C9", "value_degrees": 103.2}
{"angle": "C8-C9-N10", "value_degrees": 120.6}
{"angle": "C8-C9-C5", "value_degrees": 101.4}
{"angle": "N10-C9-C5", "value_degrees": 114.3}
{"angle": "C9-N10-C11", "value_degrees": 115.5}

COC(=O)[C@H]1NNC[C@@H]1N(CN)[C@]1(C#N)CCCC[C@@H]1S(N)(=O)=O:

{"bond": "C1-O2", "length_angstrom": 1.435}
{"bond": "O2-C3", "length_angstrom": 1.340}
{"bond": "C3=O4", "length_angstrom": 1.205}
{"bond": "C3-C5", "length_angstrom": 1.514}
{"bond": "C5-N6", "length_angstrom": 1.470}
{"bond": "N6-N7", "length_angstrom": 1.446}
{"bond": "N7-C8", "length_angstrom": 1.460}
{"bond": "C8-C9", "length_angstrom": 1.534}
{"bond": "C9-N10", "length_angstrom": 1.453}
{"bond": "N10-C11", "length_angstrom": 1.471}
{"bond": "C11-N12", "length_angstrom": 1.447}
{"bond": "N10-C13", "length_angstrom": 1.458}
{"bond": "C13-C14", "length_angstrom": 1.494}
{"bond": "C14#N15", "length_angstrom": 1.158}
{"bond": "C13-C16", "length_angstrom": 1.543}
{"bond": "C16-C17", "length_angstrom": 1.525}
{"bond": "C17-C18", "length_angstrom": 1.521}
{"bond": "C18-C19", "length_angstrom": 1.521}
{"bond": "C19-C20", "length_angstrom": 1.531}
{"bond": "C20-S21", "length_angstrom": 1.810}
{"bond": "S21-N22", "length_angstrom": 1.647}
{"bond": "S21=O23", "length_angstrom": 1.429}
{"bond": "S21=O24", "length_angstrom": 1.431}
{"bond": "C9-C5", "length_angstrom": 1.563}
{"bond": "C20-C13", "length_angstrom": 1.564}
{"bond": "C1-H25", "length_angstrom": 1.084}
{"bond": "C1-H26", "length_angstrom": 1.087}
{"bond": "C1-H27", "length_angstrom": 1.086}
{"bond": "C5-H28", "length_angstrom": 1.091}
{"bond": "N6-H29", "length_angstrom": 1.013}
{"bond": "N7-H30", "length_angstrom": 1.012}
{"bond": "C8-H31", "length_angstrom": 1.088}
{"bond": "C8-H32", "length_angstrom": 1.091}
{"bond": "C9-H33", "length_angstrom": 1.084}
{"bond": "C11-H34", "length_angstrom": 1.087}
{"bond": "C11-H35", "length_angstrom": 1.086}
{"bond": "N12-H36", "length_angstrom": 1.009}
{"bond": "N12-H37", "length_angstrom": 1.013}
{"bond": "C16-H38", "length_angstrom": 1.088}
{"bond": "C16-H39", "length_angstrom": 1.088}
{"bond": "C17-H40", "length_angstrom": 1.090}
{"bond": "C17-H41", "length_angstrom": 1.093}
{"bond": "C18-H42", "length_angstrom": 1.092}
{"bond": "C18-H43", "length_angstrom": 1.090}
{"bond": "C19-H44", "length_angstrom": 1.093}
{"bond": "C19-H45", "length_angstrom": 1.087}
{"bond": "C20-H46", "length_angstrom": 1.090}
{"bond": "N22-H47", "length_angstrom": 1.010}
{"bond": "N22-H48", "length_angstrom": 1.010}

{"angle": "C1-O2-C3", "value_degrees": 114.6}
{"angle": "O2-C3-O4", "value_degrees": 123.6}
{"angle": "O2-C3-C5", "value_degrees": 111.4}
{"angle": "O4-C3-C5", "value_degrees": 125.0}
{"angle": "C3-C5-N6", "value_degrees": 110.4}
{"angle": "C3-C5-C9", "value_degrees": 110.9}
{"angle": "N6-C5-C9", "value_degrees": 106.3}
{"angle": "C5-N6-N7", "value_degrees": 109.5}
{"angle": "N6-N7-C8", "value_degrees": 106.7}
{"angle": "N7-C8-C9", "value_degrees": 107.0}
{"angle": "C8-C9-N10", "value_degrees": 112.9}
{"angle": "C8-C9-C5", "value_degrees": 100.1}
{"angle": "N10-C9-C5", "value_degrees": 117.0}
{"angle": "C9-N10-C11", "value_degrees": 117.1}

COC(=O)[C@H]1NSC[C@H]1C(F)F:

{"bond": "C1-O2", "length_angstrom": 1.436}
{"bond": "O2-C3", "length_angstrom": 1.328}
{"bond": "C3=O4", "length_angstrom": 1.207}
{"bond": "C3-C5", "length_angstrom": 1.513}
{"bond": "C5-N6", "length_angstrom": 1.458}
{"bond": "N6-S7", "length_angstrom": 1.704}
{"bond": "S7-C8", "length_angstrom": 1.812}
{"bond": "C8-C9", "length_angstrom": 1.539}
{"bond": "C9-C10", "length_angstrom": 1.511}
{"bond": "C10-F11", "length_angstrom": 1.360}
{"bond": "C10-F12", "length_angstrom": 1.362}
{"bond": "C9-C5", "length_angstrom": 1.572}
{"bond": "C1-H13", "length_angstrom": 1.086}
{"bond": "C1-H14", "length_angstrom": 1.086}
{"bond": "C1-H15", "length_angstrom": 1.083}
{"bond": "C5-H16", "length_angstrom": 1.087}
{"bond": "N6-H17", "length_angstrom": 1.016}
{"bond": "C8-H18", "length_angstrom": 1.086}
{"bond": "C8-H19", "length_angstrom": 1.090}
{"bond": "C9-H20", "length_angstrom": 1.089}
{"bond": "C10-H21", "length_angstrom": 1.089}

{"angle": "C1-O2-C3", "value_degrees": 114.5}
{"angle": "O2-C3-O4", "value_degrees": 124.8}
{"angle": "O2-C3-C5", "value_degrees": 112.1}
{"angle": "O4-C3-C5", "value_degrees": 123.1}
{"angle": "C3-C5-N6", "value_degrees": 108.1}
{"angle": "C3-C5-C9", "value_degrees": 113.3}
{"angle": "N6-C5-C9", "value_degrees": 109.7}
{"angle": "C5-N6-S7", "value_degrees": 106.5}
{"angle": "N6-S7-C8", "value_degrees": 92.8}
{"angle": "S7-C8-C9", "value_degrees": 105.4}
{"angle": "C8-C9-C10", "value_degrees": 109.4}
{"angle": "C8-C9-C5", "value_degrees": 107.4}
{"angle": "C10-C9-C5", "value_degrees": 114.5}
{"angle": "C9-C10-F11", "value_degrees": 109.2}